**Computed electron affinities of radicals (gas phase, 298.15 K, ±3 kJ/mol)**

| radical | anion | electron affinity (kJ/mol) |
| --- | --- | --- |
| N#CC([NH])(CC1CCC1)c1ccc(Cl)cc1 | N#CC([NH-])(CC1CCC1)c1ccc(Cl)cc1 | 206 |
| N#CC([NH])(CC1CO1)c1ccc(F)cc1 | N#CC([NH-])(CC1CO1)c1ccc(F)cc1 | 219 |
| N#CC([NH])(CCC(=O)O)c1ccc(Cl)cc1 | N#CC([NH-])(CCC(=O)O)c1ccc(Cl)cc1 | 226 |
| N#CC(N)(C[CH]C(=O)O)c1ccc(Cl)cc1 | N#CC(N)(C[CH-]C(=O)O)c1ccc(Cl)cc1 | 243 |
| N#CC([NH])(CCCO)c1ccc([N+](=O)[O-])cc1 | N#CC([NH-])(CCCO)c1ccc([N+](=O)[O-])cc1 | 288 |
| N#CC(N)(CCC[O])c1ccc([N+](=O)[O-])cc1 | N#CC(N)(CCC[O-])c1ccc([N+](=O)[O-])cc1 | 292 |
| N#CC(N)(CCC([O])=O)c1ccc(Cl)cc1 | N#CC(N)(CCC(=O)[O-])c1ccc(Cl)cc1 | 388 |